## Enthalpies of homolysis, calculated (isolated molecules, 298.15 K, machine-learned potential, ±2 kJ/mol)

### CCC1COCCC1O

| bond | radicals formed | enthalpy of homolysis (kJ/mol) |
| --- | --- | --- |
| C-C | [CH3] + [CH2]C1COCCC1O | 371.5 |
| C-C | [CH2]C + OC1[CH]COCC1 | 373.7 |
| C-H | CCC1COCC[C]1O + [H] | 395.0 |
| C-O | CCC1[CH]CCOC1 + [OH] | 399.1 |
| C-H | CCC1[CH]OCCC1O + [H] | 400.8 |
| C-H | CCC1CO[CH]CC1O + [H] | 401.6 |
| C-H | C[CH]C1COCCC1O + [H] | 414.1 |
| C-H | CC[C]1COCCC1O + [H] | 415.8 |
| C-H | [CH2]CC1COCCC1O + [H] | 421.5 |
| C-H | CCC1COC[CH]C1O + [H] | 424.3 |
| O-H | CCC1COCCC1[O] + [H] | 440.4 |

### CCC1COCCCC1C

| bond | radicals formed | enthalpy of homolysis (kJ/mol) |
| --- | --- | --- |
| C-C | [CH2]C + CC1[CH]COCCC1 | 351.1 |
| C-C | CCC1[CH]CCCOC1 + [CH3] | 359.4 |
| C-C | [CH3] + [CH2]C1COCCCC1C | 369.6 |
| C-H | CCC1CO[CH]CCC1C + [H] | 394.9 |
| C-H | CCC1COCCC[C]1C + [H] | 394.9 |
| C-H | CC[C]1COCCCC1C + [H] | 395.3 |
| C-H | CCC1[CH]OCCCC1C + [H] | 397.0 |
| C-H | CCC1COCC[CH]C1C + [H] | 405.0 |
| C-H | CCC1COC[CH]CC1C + [H] | 406.7 |
| C-H | C[CH]C1COCCCC1C + [H] | 408.6 |
| C-H | [CH2]CC1COCCCC1C + [H] | 421.1 |
| C-H | [CH2]C1CCCOCC1CC + [H] | 424.4 |

### CCC1COCS1

| bond | radicals formed | enthalpy of homolysis (kJ/mol) |
| --- | --- | --- |
| C-C | [CH2]C + [CH]1COCS1 | 344.4 |
| C-C | [CH3] + [CH2]C1COCS1 | 373.0 |
| C-H | CCC1CO[CH]S1 + [H] | 380.4 |
| C-H | CC[C]1COCS1 + [H] | 387.2 |
| C-H | CCC1[CH]OCS1 + [H] | 398.5 |
| C-H | C[CH]C1COCS1 + [H] | 408.5 |
| C-H | [CH2]CC1COCS1 + [H] | 425.7 |

### CCC1Cc2csc(S(N)(=O)=O)c2C1

| bond | radicals formed | enthalpy of homolysis (kJ/mol) |
| --- | --- | --- |
| N-S | CCC1Cc2csc([S](=O)=O)c2C1 + [NH2] | 319.8 |
| C-C | [CH2]C + NS(=O)(=O)c1scc2c1C[CH]C2 | 362.6 |
| C-H | CCC1[CH]c2c(csc2S(N)(=O)=O)C1 + [H] | 365.5 |
| C-H | CCC1[CH]c2csc(S(N)(=O)=O)c2C1 + [H] | 368.8 |
| C-S | CCC1Cc2[c]scc2C1 + N[S](=O)=O | 371.2 |
| C-C | [CH3] + [CH2]C1Cc2csc(S(N)(=O)=O)c2C1 | 376.0 |
| C-H | CC[C]1Cc2csc(S(N)(=O)=O)c2C1 + [H] | 401.8 |
| C-H | C[CH]C1Cc2csc(S(N)(=O)=O)c2C1 + [H] | 414.0 |
| C-H | [CH2]CC1Cc2csc(S(N)(=O)=O)c2C1 + [H] | 424.6 |
| N-H | CCC1Cc2csc(S([NH])(=O)=O)c2C1 + [H] | 442.0 |
| C-H | CCC1Cc2[c]sc(S(N)(=O)=O)c2C1 + [H] | 489.3 |

### CCC1Cc2nnoc2C(Cl)C1COc1cc(O)nnn1

| bond | radicals formed | enthalpy of homolysis (kJ/mol) |
| --- | --- | --- |
| C-Cl | CCC1Cc2nnoc2[CH]C1COc1cc(O)nnn1 + [Cl] | 294.0 |
| C-O | [CH2]C1C(CC)Cc2nnoc2C1Cl + [O]c1cc(O)nnn1 | 352.2 |
| C-H | CCC1Cc2nnoc2[C](Cl)C1COc1cc(O)nnn1 + [H] | 360.6 |
| C-C | CCC1[CH]C(Cl)c2onnc2C1 + [CH2]Oc1cc(O)nnn1 | 367.7 |
| C-C | [CH2]C + Oc1cc(OCC2[CH]Cc3nnoc3C2Cl)nnn1 | 369.0 |
| C-C | [CH3] + [CH2]C1Cc2nnoc2C(Cl)C1COc1cc(O)nnn1 | 376.5 |
| C-H | CCC1[CH]c2nnoc2C(Cl)C1COc1cc(O)nnn1 + [H] | 377.4 |
| C-H | CC[C]1Cc2nnoc2C(Cl)C1COc1cc(O)nnn1 + [H] | 406.1 |
| C-H | CCC1Cc2nnoc2C(Cl)[C]1COc1cc(O)nnn1 + [H] | 409.2 |
| C-H | C[CH]C1Cc2nnoc2C(Cl)C1COc1cc(O)nnn1 + [H] | 409.3 |
| C-H | CCC1Cc2nnoc2C(Cl)C1[CH]Oc1cc(O)nnn1 + [H] | 414.7 |
| O-H | CCC1Cc2nnoc2C(Cl)C1COc1cc([O])nnn1 + [H] | 415.8 |
| C-H | [CH2]CC1Cc2nnoc2C(Cl)C1COc1cc(O)nnn1 + [H] | 425.0 |
| C-O | CCC1Cc2nnoc2C(Cl)C1C[O] + Oc1c[c]nnn1 | 450.0 |
| C-H | CCC1Cc2nnoc2C(Cl)C1COc1[c]c(O)nnn1 + [H] | 483.0 |
| C-O | CCC1Cc2nnoc2C(Cl)C1COc1c[c]nnn1 + [OH] | 490.6 |